Tautomers, calculated (isolated molecules, 298.15 K, ±2 kJ/mol)

tautomer A: tautomer B, ΔH (A to B) (kJ/mol), ΔG (A to B) (kJ/mol)
- C#Cc1ccc(C(=C)O)nn1: C#Cc1ccc(C(C)=O)nn1, -35, -38
- C#Cc1ccc(C(=N)O)nn1: C#Cc1ccc(C(N)=O)nn1, -49, -52
- C#Cc1ccc(=S)[nH]n1: C#Cc1ccc(S)nn1, 19, 18